**Computed bond dissociation enthalpy by substituent (isolated molecules, 298.15 K, machine-learned potential, ±0.5 kcal/mol)**

substituent	molecule	product	bond dissociation enthalpy (kcal/mol)
cyclobutyl	CC#CCC(=O)N(C)CC1CCC1	CC#CCC(=O)[N]CC1CCC1 + [CH3]	88.3
H	CC#CCC(=O)N(C)C	CC#CCC(=O)[N]C + [CH3]	88.6
hydroxymethyl	CC#CCC(=O)N(C)CCO	CC#CCC(=O)[N]CCO + [CH3]	89.0
chloromethyl	CC#CCC(=O)N(C)CCCl	CC#CCC(=O)[N]CCCl + [CH3]	90.0
hydroxy	CC#CCC(=O)N(C)CO	CC#CCC(=O)[N]CO + [CH3]	90.3
2-hydroxyethyl	CC#CCC(=O)N(C)CCCO	CC#CCC(=O)[N]CCCO + [CH3]	90.4
formyl	CC#CCC(=O)N(C)CC=O	CC#CCC(=O)[N]CC=O + [CH3]	91.1
fluoro	CC#CCC(=O)N(C)CF	CC#CCC(=O)[N]CF + [CH3]	92.0
phenoxy	CC#CCC(=O)N(C)COc1ccccc1	CC#CCC(=O)[N]COc1ccccc1 + [CH3]	92.1